**Tautomers (computed, isolated molecules, 298.15 K, from a machine-learned potential, ±0.018 eV)**

{"tautomer_a": "CSc1ns[nH]c1=NO", "tautomer_b": "CSc1nsnc1NO", "delta_h_a_to_b_ev": -0.438, "delta_g_a_to_b_ev": -0.433}
{"tautomer_a": "CSC1=C(N=O)NSN1", "tautomer_b": "CSc1nsnc1NO", "delta_h_a_to_b_ev": -2.013, "delta_g_a_to_b_ev": -2.011}